Conformers, computed (gas phase, atoms numbered as in the SMILES, hydrogens last, from a machine-learned potential, ±0.004 eV)

**COc1ccc([C@@H]2NC(=O)[C@H]2C(F)F)cc1**

| conformer | shape | ΔE (eV) |
| --- | --- | --- |
| 1 | C1-O2-C3-C4 1°; C5-C6-C7-N8 25°; C9-C11-C12-F13 170° | 0.000 |
| 2 | C1-O2-C3-C4 -1°; C5-C6-C7-N8 -149°; C9-C11-C12-F13 163° | 0.061 |
| 3 | C1-O2-C3-C4 0°; C5-C6-C7-N8 -139°; C9-C11-C12-F13 -73° | 0.087 |

**CSC[C@@H]1SCC[C@@H](C(C)=O)C[C@@H]1C[N+](=O)[O-]**

| conformer | shape | ΔE (eV) |
| --- | --- | --- |
| 1 | C1-S2-C3-C4 64°; S2-C3-C4-S5 179°; C7-C8-C9-C10 -164°; C12-C13-C14-N15 52°; C13-C14-N15-O16 58° | 0.000 |
| 2 | C1-S2-C3-C4 97°; S2-C3-C4-S5 -74°; C7-C8-C9-C10 -88°; C12-C13-C14-N15 49°; C13-C14-N15-O16 -106° | 0.090 |
| 3 | C1-S2-C3-C4 -77°; S2-C3-C4-S5 -76°; C7-C8-C9-C10 -89°; C12-C13-C14-N15 50°; C13-C14-N15-O16 72° | 0.097 |
| 4 | C1-S2-C3-C4 -65°; S2-C3-C4-S5 -56°; C7-C8-C9-C10 -40°; C12-C13-C14-N15 -179°; C13-C14-N15-O16 116° | 0.097 |
| 5 | C1-S2-C3-C4 -57°; S2-C3-C4-S5 -53°; C7-C8-C9-C10 -29°; C12-C13-C14-N15 -177°; C13-C14-N15-O16 107° | 0.154 |

**CSC[C@@H]1SCC[C@@H](C(C)=O)C[C@H]1C[N+](=O)[O-]**

| conformer | shape | ΔE (eV) |
| --- | --- | --- |
| 1 | C1-S2-C3-C4 -78°; S2-C3-C4-S5 82°; C7-C8-C9-C10 -53°; C12-C13-C14-N15 64°; C13-C14-N15-O16 82° | 0.000 |
| 2 | C1-S2-C3-C4 -76°; S2-C3-C4-S5 84°; C7-C8-C9-C10 -157°; C12-C13-C14-N15 -56°; C13-C14-N15-O16 132° | 0.033 |
| 3 | C1-S2-C3-C4 -164°; S2-C3-C4-S5 -49°; C7-C8-C9-C10 -84°; C12-C13-C14-N15 -171°; C13-C14-N15-O16 40° | 0.041 |
| 4 | C1-S2-C3-C4 69°; S2-C3-C4-S5 -165°; C7-C8-C9-C10 -155°; C12-C13-C14-N15 69°; C13-C14-N15-O16 94° | 0.050 |
| 5 | C1-S2-C3-C4 74°; S2-C3-C4-S5 -161°; C7-C8-C9-C10 61°; C12-C13-C14-N15 -52°; C13-C14-N15-O16 110° | 0.073 |

**CSC[C@@H]1SCC[C@H](C(C)=O)C[C@@H]1C[N+](=O)[O-]**

| conformer | shape | ΔE (eV) |
| --- | --- | --- |
| 1 | C1-S2-C3-C4 61°; S2-C3-C4-S5 178°; C7-C8-C9-C10 -60°; C12-C13-C14-N15 51°; C13-C14-N15-O16 64° | 0.000 |
| 2 | C1-S2-C3-C4 99°; S2-C3-C4-S5 -73°; C7-C8-C9-C10 159°; C12-C13-C14-N15 55°; C13-C14-N15-O16 60° | 0.038 |
| 3 | C1-S2-C3-C4 173°; S2-C3-C4-S5 -179°; C7-C8-C9-C10 151°; C12-C13-C14-N15 52°; C13-C14-N15-O16 60° | 0.066 |
| 4 | C1-S2-C3-C4 100°; S2-C3-C4-S5 -73°; C7-C8-C9-C10 -60°; C12-C13-C14-N15 54°; C13-C14-N15-O16 -110° | 0.072 |
| 5 | C1-S2-C3-C4 -167°; S2-C3-C4-S5 -69°; C7-C8-C9-C10 -58°; C12-C13-C14-N15 54°; C13-C14-N15-O16 67° | 0.088 |